Computed positions (Å), a relaxed molecule. Atoms in the order of the SMILES, hydrogens last

NC(=O)CO/C=C\[C@H]1CO1

Double bonds: C2=O3, C6=C7

C6=C7 Z: O5 and C8 on the same side

19
NC(=O)CO/C=C\[C@H]1CO1
N -0.370 -1.501 -1.418
C -0.207 -2.383 -0.416
O -0.507 -3.562 -0.466
C 0.435 -1.832 0.849
O 0.558 -0.418 0.859
C -0.545 0.246 1.292
C -0.879 1.458 0.843
C -0.218 2.197 -0.253
C 1.200 2.067 -0.606
O 0.195 1.444 -1.414
H -0.115 -0.526 -1.335
H -0.787 -1.837 -2.266
H -0.146 -2.184 1.704
H 1.440 -2.239 0.922
H -1.128 -0.260 2.054
H -1.740 1.923 1.299
H -0.700 3.129 -0.521
H 1.702 2.899 -1.083
H 1.814 1.380 -0.044